Tautomers, computed (gas phase, 298.15 K, ±0.016 to 0.04 eV)

tautomer A: tautomer B; ΔH (A to B) (eV); ΔG (A to B) (eV)
- CSc1[nH]nnc1C(N)(OCC(O)C=O)n1nc(C(N)=O)nc1Cl: CSc1nn[nH]c1C(N)(OCC(O)C=O)n1nc(C(N)=O)nc1Cl; 0.193; 0.224
- CSc1[nH]nnc1C(N)(OCC(O)C=O)n1nc(C(N)=O)nc1Cl: CSc1n[nH]nc1C(N)(OCC(=O)CO)n1nc(C(=N)O)nc1Cl; 0.351; 0.370
- CSc1[nH]nnc1C(N)(OCC(O)C=O)n1nc(C(N)=O)nc1Cl: CSc1nn[nH]c1C(N)(OCC(O)=CO)n1nc(C(=N)O)nc1Cl; 0.803; 0.833
- CSc1[nH]nnc1C(N)(OCC(O)C=O)n1nc(C(N)=O)nc1Cl: CSc1[nH]nnc1C(N)(OCC(O)=CO)n1nc(C(N)=O)nc1Cl; 0.194; 0.195
- CN(CCl)C(=O)CN: CN(CCl)C(O)C=N; 0.848; 0.905
- CN(CCl)C(=O)CN: CN(CCl)C(O)=CN; 0.731; 0.785